Geometry (calculated, isolated molecules, Å, at the energy minimum):

C#CC/C=C/C(=O)CC=O, C8H8O2

Rotational constants (GHz): 2.194, 0.719, 0.570

18
C#CC/C=C/C(=O)CC=O
H -0.878 3.755 2.842
H -0.576 -3.298 -0.558
O 0.581 -1.391 -2.768
H 0.877 -2.267 -0.400
C -1.021 -1.383 0.208
C -0.314 -1.877 -2.120
H -1.312 -2.031 -2.561
H 1.256 2.386 -0.531
C -0.498 -0.055 0.576
O -2.124 -1.741 0.569
H 1.237 -0.114 -0.610
H -1.123 0.514 1.252
C -0.296 3.205 2.146
C 1.169 1.824 0.403
H 2.189 1.723 0.782
C -0.174 -2.293 -0.676
C 0.636 0.456 0.089
C 0.371 2.586 1.357

C#CC/C=C/C(=O)CCN, C8H11NO

Rotational constants (GHz): 3.349, 0.522, 0.471

21
C#CC/C=C/C(=O)CCN
H 3.634 1.454 0.222
H -2.383 -3.885 -0.520
H -0.950 -3.179 -0.808
N -1.786 -3.119 -0.242
H -2.586 -1.649 -1.584
H 2.883 2.613 -0.839
H -2.192 0.239 0.021
C 2.675 1.919 -0.020
H -1.476 -0.891 1.154
H 0.168 1.117 0.870
C 0.543 0.573 0.012
C 1.735 0.859 -0.513
C -2.446 -1.844 -0.515
C -1.647 -0.708 0.090
H -3.432 -1.866 -0.052
H 1.450 3.812 2.946
H 2.065 0.285 -1.371
O 0.058 -1.168 -1.520
C 2.197 2.667 1.139
C 1.793 3.272 2.099
C -0.304 -0.501 -0.568

C#CC/C=C\C(=O)CCN, C8H11NO

Rotational constants (GHz): 4.367, 0.501, 0.465

21
C#CC/C=C\C(=O)CCN
H -2.315 0.402 0.417
O 0.009 0.925 -0.533
C -3.933 0.233 3.188
H 3.293 0.134 -2.373
H 2.398 1.464 -1.640
H -1.393 1.326 1.549
H -1.219 -1.492 2.361
H 1.700 0.754 -3.932
C 1.923 -0.471 -0.859
C 2.312 0.437 -2.009
H 2.694 -0.477 -0.083
C -3.032 0.312 2.392
C -1.927 0.382 1.436
N 1.354 0.292 -3.103
H 0.751 -1.840 1.091
H 1.825 -1.500 -1.212
C 0.146 -0.969 0.878
H 0.493 0.756 -2.846
H -4.731 0.175 3.884
C 0.622 -0.076 -0.200
C -0.969 -0.769 1.594